# Calculated proton affinities (gas phase, 298.15 K, ±0.5 kcal/mol)

## C#Cc1cscc1S

| ion formed | atom | proton affinity (kcal/mol) |
| --- | --- | --- |
| C#Cc1cscc1[SH2+] | S | 189.1 |

## COCC(=O)OC(=O)CC1CO1

| ion formed | atom | proton affinity (kcal/mol) |
| --- | --- | --- |
| COCC(=O)OC(=[OH+])CC1CO1 | O | 205.2 |
| COCC(=[OH+])OC(=O)CC1CO1 | O | 204.5 |
| COCC(=O)OC(=O)CC1C[OH+]1 | O | 201.1 |
| C[OH+]CC(=O)OC(=O)CC1CO1 | O | 198.7 |